Bond dissociation enthalpy by substituent, computed (isolated molecules, 298.15 K, machine-learned potential, ±0.02 eV)

substituent,molecule,product,bond dissociation enthalpy (eV)
methylsulfonyl,CS(=O)(=O)CNC(=O)C(N)C(=O)O,CS(=O)(=O)C[NH] + NC([C]=O)C(=O)O,4.499
trifluoromethyl,NC(C(=O)O)C(=O)NCC(F)(F)F,NC([C]=O)C(=O)O + [NH]CC(F)(F)F,4.518
acetyl,CC(=O)CNC(=O)C(N)C(=O)O,CC(=O)C[NH] + NC([C]=O)C(=O)O,4.528
phenyl,NC(C(=O)O)C(=O)NCc1ccccc1,NC([C]=O)C(=O)O + [NH]Cc1ccccc1,4.550
tert-butyl,CC(C)(C)CNC(=O)C(N)C(=O)O,CC(C)(C)C[NH] + NC([C]=O)C(=O)O,4.558

substituent,molecule,product,bond dissociation enthalpy (eV)
methylsulfonyl,CS(=O)(=O)COC(=O)C(O)Cl,CS(=O)(=O)COC(=O)[CH]Cl + [OH],3.912
hydroxy,O=C(OCO)C(O)Cl,O=C([CH]Cl)OCO + [OH],3.915
ethynyl,C#CCOC(=O)C(O)Cl,C#CCOC(=O)[CH]Cl + [OH],3.924
methylthio,CSCOC(=O)C(O)Cl,CSCOC(=O)[CH]Cl + [OH],3.930
aminomethyl,NCCOC(=O)C(O)Cl,NCCOC(=O)[CH]Cl + [OH],3.995